Conformers (computed, isolated molecules, atoms numbered as in the SMILES, hydrogens last, ±0.004 eV)

**COC(=O)c1ncnnc1N(C)C**

| conformer | shape | energy above the lowest (eV) |
| --- | --- | --- |
| 1 | C1-O2-C3-O4 -3°; O2-C3-C5-N6 -43°; N9-C10-N11-C12 157° | 0.000 |
| 2 | C1-O2-C3-O4 1°; O2-C3-C5-N6 -125°; N9-C10-N11-C12 -152° | 0.048 |
| 3 | C1-O2-C3-O4 0°; O2-C3-C5-N6 -90°; N9-C10-N11-C12 -123° | 0.077 |

**COC(=O)c1ncnnc1O**

| conformer | shape | energy above the lowest (eV) |
| --- | --- | --- |
| 1 | C1-O2-C3-O4 0°; O2-C3-C5-N6 0°; N9-C10-O11-H16 -180°; hydrogen bond O11-H···O4 1.77 Å | 0.000 |
| 2 | C1-O2-C3-O4 0°; O2-C3-C5-N6 -180°; N9-C10-O11-H16 -180° | 0.190 |
| 3 | C1-O2-C3-O4 -1°; O2-C3-C5-N6 123°; N9-C10-O11-H16 1° | 0.193 |
| 4 | C1-O2-C3-O4 0°; O2-C3-C5-N6 0°; N9-C10-O11-H16 0° | 0.203 |

**COC(=O)c1ncno1**

| conformer | shape | energy above the lowest (eV) |
| --- | --- | --- |
| 1 | C1-O2-C3-O4 0°; O2-C3-C5-N6 0° | 0.000 |
| 2 | C1-O2-C3-O4 0°; O2-C3-C5-N6 180° | 0.012 |
| 3 | C1-O2-C3-O4 171°; O2-C3-C5-N6 -31° | 0.316 |

**COC(=O)c1ncsc1NC(=O)OB(O)c1nc(C#N)oc1CN**

| conformer | shape | energy above the lowest (eV) |
| --- | --- | --- |
| 1 | C1-O2-C3-O4 0°; O2-C3-C5-N6 0°; S8-C9-N10-C11 -1°; C9-N10-C11-O12 -1°; N10-C11-O13-B14 -179°; hydrogen bond N10-H···O4 1.94 Å; hydrogen bond O15-H···O12 1.85 Å | 0.000 |
| 2 | C1-O2-C3-O4 0°; O2-C3-C5-N6 -1°; S8-C9-N10-C11 2°; C9-N10-C11-O12 180°; N10-C11-O13-B14 179°; hydrogen bond N10-H···O4 1.91 Å; hydrogen bond O15-H···O12 1.83 Å | 0.072 |
| 3 | C1-O2-C3-O4 0°; O2-C3-C5-N6 179°; S8-C9-N10-C11 0°; C9-N10-C11-O12 0°; N10-C11-O13-B14 -179°; hydrogen bond O15-H···O12 1.87 Å | 0.143 |
| 4 | C1-O2-C3-O4 0°; O2-C3-C5-N6 0°; S8-C9-N10-C11 -1°; C9-N10-C11-O12 1°; N10-C11-O13-B14 3°; hydrogen bond N10-H···O4 1.99 Å; hydrogen bond N10-H···O15 1.98 Å | 0.176 |
| 5 | C1-O2-C3-O4 0°; O2-C3-C5-N6 0°; S8-C9-N10-C11 0°; C9-N10-C11-O12 0°; N10-C11-O13-B14 6°; hydrogen bond N10-H···O4 1.99 Å; hydrogen bond N10-H···O15 1.98 Å | 0.179 |